# Effects of one substituent, computed (isolated molecules, 298.15 K, ±3 kJ/mol)

## Bond dissociation enthalpy

{"substituent": "acetoxy", "molecule": "CC(=O)Oc1c[nH]c2cc(C3CC3)ccc12", "product": "CC(=O)Oc1c[nH]c2[c]c(C3CC3)ccc12 + [H]", "bond_dissociation_enthalpy_kj_per_mol": 474.9}
{"substituent": "methoxycarbonyl", "molecule": "COC(=O)c1c[nH]c2cc(C3CC3)ccc12", "product": "COC(=O)c1c[nH]c2[c]c(C3CC3)ccc12 + [H]", "bond_dissociation_enthalpy_kj_per_mol": 473.8}
{"substituent": "methyl", "molecule": "Cc1c[nH]c2cc(C3CC3)ccc12", "product": "Cc1c[nH]c2[c]c(C3CC3)ccc12 + [H]", "bond_dissociation_enthalpy_kj_per_mol": 473.5}
{"substituent": "methylthio", "molecule": "CSc1c[nH]c2cc(C3CC3)ccc12", "product": "CSc1c[nH]c2[c]c(C3CC3)ccc12 + [H]", "bond_dissociation_enthalpy_kj_per_mol": 473.8}
{"substituent": "acetamido", "molecule": "CC(=O)Nc1c[nH]c2cc(C3CC3)ccc12", "product": "CC(=O)Nc1c[nH]c2[c]c(C3CC3)ccc12 + [H]", "bond_dissociation_enthalpy_kj_per_mol": 474.3}
{"substituent": "ethynyl", "molecule": "C#Cc1c[nH]c2cc(C3CC3)ccc12", "product": "C#Cc1c[nH]c2[c]c(C3CC3)ccc12 + [H]", "bond_dissociation_enthalpy_kj_per_mol": 473.9}
{"substituent": "trifluoromethyl", "molecule": "FC(F)(F)c1c[nH]c2cc(C3CC3)ccc12", "product": "FC(F)(F)c1c[nH]c2[c]c(C3CC3)ccc12 + [H]", "bond_dissociation_enthalpy_kj_per_mol": 475.6}
{"substituent": "mercapto", "molecule": "Sc1c[nH]c2cc(C3CC3)ccc12", "product": "Sc1c[nH]c2[c]c(C3CC3)ccc12 + [H]", "bond_dissociation_enthalpy_kj_per_mol": 473.3}
{"substituent": "carbamoyl", "molecule": "NC(=O)c1c[nH]c2cc(C3CC3)ccc12", "product": "NC(=O)c1c[nH]c2[c]c(C3CC3)ccc12 + [H]", "bond_dissociation_enthalpy_kj_per_mol": 472.9}
{"substituent": "H", "molecule": "c1cc2ccc(C3CC3)cc2[nH]1", "product": "[c]1c(C2CC2)ccc2cc[nH]c12 + [H]", "bond_dissociation_enthalpy_kj_per_mol": 473.9}
{"substituent": "cyano", "molecule": "N#Cc1c[nH]c2cc(C3CC3)ccc12", "product": "N#Cc1c[nH]c2[c]c(C3CC3)ccc12 + [H]", "bond_dissociation_enthalpy_kj_per_mol": 476.2}
{"substituent": "ethyl", "molecule": "CCc1c[nH]c2cc(C3CC3)ccc12", "product": "CCc1c[nH]c2[c]c(C3CC3)ccc12 + [H]", "bond_dissociation_enthalpy_kj_per_mol": 473.4}

## Deprotonation enthalpy

{"substituent": "ethyl", "molecule": "CCCC(O)CC(F)(F)F", "product": "CCCC([O-])CC(F)(F)F", "deprotonation_enthalpy_kj_per_mol": 1528.4}
{"substituent": "methoxy", "molecule": "COCC(O)CC(F)(F)F", "product": "COCC([O-])CC(F)(F)F", "deprotonation_enthalpy_kj_per_mol": 1522.6}
{"substituent": "dimethoxyphosphoryloxy", "molecule": "COP(=O)(OC)OCC(O)CC(F)(F)F", "product": "COP(=O)(OC)OCC([O-])CC(F)(F)F", "deprotonation_enthalpy_kj_per_mol": 1487.9}
{"substituent": "acetoxy", "molecule": "CC(=O)OCC(O)CC(F)(F)F", "product": "CC(=O)OCC([O-])CC(F)(F)F", "deprotonation_enthalpy_kj_per_mol": 1506.5}
{"substituent": "dimethylamino", "molecule": "CN(C)CC(O)CC(F)(F)F", "product": "CN(C)CC([O-])CC(F)(F)F", "deprotonation_enthalpy_kj_per_mol": 1532.9}
{"substituent": "carbamoyl", "molecule": "NC(=O)CC(O)CC(F)(F)F", "product": "NC(=O)CC([O-])CC(F)(F)F", "deprotonation_enthalpy_kj_per_mol": 1457.6}
{"substituent": "isopropyl", "molecule": "CC(C)CC(O)CC(F)(F)F", "product": "CC(C)CC([O-])CC(F)(F)F", "deprotonation_enthalpy_kj_per_mol": 1520.3}
{"substituent": "trifluoromethyl", "molecule": "OC(CC(F)(F)F)CC(F)(F)F", "product": "[O-]C(CC(F)(F)F)CC(F)(F)F", "deprotonation_enthalpy_kj_per_mol": 1495.4}
{"substituent": "fluoro", "molecule": "OC(CF)CC(F)(F)F", "product": "[O-]C(CF)CC(F)(F)F", "deprotonation_enthalpy_kj_per_mol": 1504.1}
{"substituent": "hydroxy", "molecule": "OCC(O)CC(F)(F)F", "product": "[O-]C(CO)CC(F)(F)F", "deprotonation_enthalpy_kj_per_mol": 1482.6}
{"substituent": "diazomethyl", "molecule": "[N-]=[N+]=CCC(O)CC(F)(F)F", "product": "[N-]=[N+]=CCC([O-])CC(F)(F)F", "deprotonation_enthalpy_kj_per_mol": 1495.2}
{"substituent": "nitro", "molecule": "O=[N+]([O-])CC(O)CC(F)(F)F", "product": "O=[N+]([O-])CC([O-])CC(F)(F)F", "deprotonation_enthalpy_kj_per_mol": 1466.0}

## Hydrogenation of the C=O bond with [H][H]

{"substituent": "2-thienyl", "molecule": "COC(=O)CC(CC=O)c1cccs1", "product": "COC(=O)CC(CCO)c1cccs1", "reaction_enthalpy_kj_per_mol": -70.9}
{"substituent": "carboxy", "molecule": "COC(=O)CC(CC=O)C(=O)O", "product": "COC(=O)CC(CCO)C(=O)O", "reaction_enthalpy_kj_per_mol": -74.0}
{"substituent": "difluoromethyl", "molecule": "COC(=O)CC(CC=O)C(F)F", "product": "COC(=O)CC(CCO)C(F)F", "reaction_enthalpy_kj_per_mol": -66.2}
{"substituent": "H", "molecule": "COC(=O)CCCC=O", "product": "COC(=O)CCCCO", "reaction_enthalpy_kj_per_mol": -65.6}
{"substituent": "acetamido", "molecule": "COC(=O)CC(CC=O)NC(C)=O", "product": "COC(=O)CC(CCO)NC(C)=O", "reaction_enthalpy_kj_per_mol": -79.3}
{"substituent": "methoxy", "molecule": "COC(=O)CC(CC=O)OC", "product": "COC(=O)CC(CCO)OC", "reaction_enthalpy_kj_per_mol": -74.8}
{"substituent": "cyano", "molecule": "COC(=O)CC(C#N)CC=O", "product": "COC(=O)CC(C#N)CCO", "reaction_enthalpy_kj_per_mol": -82.0}